Geometry and vibrations, calculated (isolated molecules, Å, at the energy minimum):

CN(/C=N/O)[C@]1(N)CNCCCC[C@H]1S, C9H20N4OS:

Vibrational wavenumbers, cm⁻¹: 40, 57, 108, 120, 136, 177, 192, 201, 211, 232, 254, 268, 271, 276, 298, 303, 326, 366, 383, 395, 404, 441, 471, 475, 500, 528, 604, 633, 718, 728, 783, 825, 833, 850, 857, 899, 935, 942, 946, 967, 977, 1008, 1025, 1052, 1085, 1098, 1141, 1157, 1160, 1170, 1195, 1204, 1221, 1238, 1269, 1281, 1299, 1307, 1328, 1338, 1351, 1374, 1380, 1394, 1397, 1405, 1420, 1441, 1470, 1480, 1489, 1494, 1498, 1501, 1508, 1519, 1529, 1654, 1681, 2711, 2942, 3009, 3027, 3032, 3033, 3047, 3064, 3079, 3079, 3081, 3090, 3112, 3126, 3193, 3198, 3480, 3579, 3585, 3858
Zero-point energy: 191.3 kcal/mol
Entropy at 298.15 K (vibrations below 60 cm^-1 counted as 60): 526.3 J/(mol K)
Rotational constants (GHz): 0.644, 0.439, 0.364

35
CN(/C=N/O)[C@]1(N)CNCCCC[C@H]1S
H -0.370 -1.226 -2.087
H -3.775 1.176 0.151
C -2.807 1.324 -0.321
O -3.326 -2.661 0.201
C -0.399 0.889 0.245
N -1.827 0.511 0.389
H 2.070 -0.638 -2.471
H 2.191 -1.968 0.267
C 0.057 0.556 -1.190
H 2.772 0.867 -0.640
H -0.719 0.932 -1.858
H -0.452 2.555 1.392
H 2.045 1.537 1.556
C 1.626 -1.274 -1.690
N -0.322 2.325 0.412
H 0.365 -0.948 1.090
H -2.909 1.021 -1.368
H 3.849 0.137 0.504
H 2.333 -0.053 2.204
C 1.934 0.473 1.333
N 0.260 -0.871 -1.385
H 1.581 -2.288 -2.090
H -2.510 2.363 -0.263
N -3.237 -1.268 -0.074
H 3.516 -1.679 -0.839
S -0.137 0.432 2.992
C 2.822 0.103 0.137
H 0.963 1.116 -1.431
C -2.134 -0.831 0.413
C 2.566 -1.273 -0.488
H -1.444 0.280 2.756
H -4.180 -2.881 -0.175
H 0.595 2.653 0.141
H -1.446 -1.510 0.897
C 0.444 0.117 1.288

CN(/C=N/O)[C@]1(N)CNCCCC[C@@H]1S, C9H20N4OS:

Vibrational wavenumbers, cm⁻¹: 42, 63, 86, 128, 138, 192, 202, 214, 235, 240, 258, 267, 277, 292, 320, 330, 334, 350, 361, 375, 399, 422, 449, 472, 497, 518, 541, 676, 693, 756, 762, 801, 852, 872, 879, 922, 934, 941, 955, 970, 971, 1021, 1054, 1069, 1080, 1113, 1133, 1147, 1161, 1176, 1193, 1222, 1241, 1251, 1283, 1296, 1306, 1307, 1328, 1339, 1360, 1370, 1383, 1395, 1406, 1412, 1424, 1442, 1474, 1479, 1486, 1488, 1494, 1504, 1506, 1511, 1520, 1655, 1686, 2701, 2978, 3008, 3021, 3022, 3032, 3047, 3069, 3073, 3078, 3080, 3089, 3096, 3107, 3174, 3195, 3468, 3552, 3589, 3859
Zero-point energy: 191.5 kcal/mol
Entropy at 298.15 K (vibrations below 60 cm^-1 counted as 60): 524.5 J/(mol K)
Rotational constants (GHz): 0.843, 0.356, 0.342

35
CN(/C=N/O)[C@]1(N)CNCCCC[C@@H]1S
H 1.105 -1.395 2.225
H 0.143 -0.947 -1.991
H 1.640 2.074 0.649
C 0.709 2.225 -1.917
H 1.260 -0.040 -0.966
C -1.410 -2.523 1.225
H -2.396 -0.944 -1.000
H 1.195 4.029 -0.919
N -0.234 1.109 -1.907
H -2.327 -1.948 1.284
H -0.513 3.622 -0.854
C -0.663 -0.513 -0.062
H 2.219 -5.016 0.624
C -0.309 0.263 1.232
H -1.385 2.041 0.688
C -0.455 1.793 1.200
H 1.746 1.865 -1.895
C 0.701 2.634 0.625
H -1.024 -0.091 1.973
N -2.074 -0.250 -0.334
S 1.352 -0.127 1.879
H -0.905 -2.524 2.197
N 0.873 -3.717 0.587
C 0.215 -0.127 -1.273
C 0.616 -2.621 -0.026
C 0.494 3.203 -0.776
H -0.518 0.908 -2.852
H 1.317 -2.215 -0.742
O 2.112 -4.221 0.100
H -0.593 2.089 2.240
H 0.579 2.761 -2.858
H -1.630 -3.558 0.976
H -2.124 0.645 -0.809
H 0.852 3.476 1.300
N -0.568 -1.960 0.179

CN(/C=N\O)[C@]1(N)CNCCCC[C@H]1S, C9H20N4OS:

Vibrational wavenumbers, cm⁻¹: 40, 61, 89, 110, 128, 157, 182, 201, 228, 255, 272, 283, 288, 321, 326, 342, 369, 377, 389, 393, 398, 443, 464, 514, 544, 555, 574, 696, 760, 787, 798, 820, 835, 863, 871, 893, 903, 919, 927, 958, 960, 1017, 1033, 1043, 1062, 1119, 1125, 1138, 1154, 1169, 1195, 1215, 1232, 1246, 1259, 1293, 1302, 1328, 1329, 1351, 1356, 1373, 1388, 1391, 1395, 1404, 1416, 1420, 1473, 1476, 1484, 1494, 1501, 1504, 1508, 1514, 1522, 1650, 1706, 2690, 2958, 3023, 3031, 3038, 3042, 3046, 3058, 3064, 3076, 3081, 3088, 3102, 3129, 3164, 3222, 3476, 3560, 3570, 3854
Zero-point energy: 191.8 kcal/mol
Entropy at 298.15 K (vibrations below 60 cm^-1 counted as 60): 522.8 J/(mol K)
Rotational constants (GHz): 0.856, 0.376, 0.317

35
CN(/C=N\O)[C@]1(N)CNCCCC[C@H]1S
H -1.628 0.312 2.950
H 0.812 0.189 -2.323
H 3.890 -0.084 0.105
C 2.536 0.899 -1.228
H -0.545 -2.176 0.401
C 2.511 -1.576 -0.494
N -3.882 -0.377 1.640
H -1.920 0.155 -1.841
C -0.730 -0.175 -0.232
H -1.242 1.804 2.099
C 0.057 1.136 -0.536
H -1.999 2.282 -0.057
N -1.669 0.122 0.868
N 1.103 -1.789 -0.832
H -0.062 0.488 2.171
O -3.796 0.873 2.313
C -1.122 0.721 2.083
H 2.865 1.872 -0.856
C 0.156 -1.366 0.194
H 0.964 -2.767 -1.036
S -1.090 2.470 -1.024
H 0.662 -1.139 1.134
H 0.569 1.470 0.366
H 2.822 -2.205 0.353
H -4.672 0.937 2.696
H 1.013 1.923 -2.299
N -1.494 -0.635 -1.369
C 2.828 -0.132 -0.144
H 3.104 -1.878 -1.359
H -2.893 -1.501 0.333
H 3.149 0.681 -2.106
H -0.856 -1.082 -2.016
C -2.824 -0.621 0.955
H 2.305 0.145 0.775
C 1.080 1.024 -1.683

CN(/C=N\O)[C@]1(N)CNCCCC[C@@H]1S, C9H20N4OS:

Vibrational wavenumbers, cm⁻¹: 40, 72, 90, 102, 148, 170, 201, 215, 223, 228, 248, 271, 289, 291, 313, 316, 348, 366, 378, 398, 418, 427, 492, 511, 545, 567, 585, 638, 738, 767, 783, 820, 862, 879, 888, 895, 915, 929, 935, 957, 980, 998, 1032, 1050, 1062, 1101, 1119, 1144, 1159, 1185, 1200, 1210, 1222, 1254, 1258, 1288, 1303, 1314, 1325, 1338, 1364, 1369, 1382, 1385, 1392, 1399, 1410, 1414, 1472, 1477, 1484, 1493, 1504, 1512, 1517, 1520, 1530, 1654, 1705, 2682, 2963, 3017, 3028, 3031, 3036, 3056, 3060, 3074, 3076, 3079, 3099, 3112, 3124, 3195, 3218, 3474, 3554, 3560, 3849
Zero-point energy: 191.7 kcal/mol
Entropy at 298.15 K (vibrations below 60 cm^-1 counted as 60): 523.0 J/(mol K)
Rotational constants (GHz): 0.812, 0.372, 0.322

35
CN(/C=N\O)[C@]1(N)CNCCCC[C@@H]1S
C -1.249 -0.339 1.916
C -0.409 -0.754 -0.407
C 1.093 -0.701 -0.101
H 2.964 2.847 -0.281
N -1.869 -3.308 1.753
H -0.377 -3.165 0.463
C -0.389 1.921 -0.190
N -0.592 -1.749 -1.454
H 2.276 -0.937 -1.745
H -0.514 0.704 -1.918
H 0.830 3.623 -0.543
H -1.557 -1.717 -1.767
C 2.222 2.048 -0.221
N 1.829 -0.181 -1.248
C 2.819 0.846 -0.944
S -2.707 0.637 -1.144
H 2.110 1.837 0.845
H 0.876 2.474 -1.860
H -0.259 -0.017 2.249
H 3.658 0.463 -0.347
H -0.249 1.764 0.879
H 1.262 -0.063 0.764
H -3.409 -3.248 2.790
H -1.731 -0.865 2.729
C -1.112 -2.591 1.006
H 1.414 -1.709 0.174
H -0.022 -1.472 -2.244
O -2.912 -2.557 2.348
H 3.229 1.178 -1.900
H -1.842 0.543 1.681
N -1.175 -1.226 0.759
C 0.886 2.557 -0.770
H -1.189 2.655 -0.279
H -3.011 -0.142 -0.096
C -0.895 0.645 -0.898

CN(/C=N/O)[C@H]1C[C@H]1/N=N/c1n[nH]cc1N, C8H13N7O:

Vibrational wavenumbers, cm⁻¹: 27, 31, 51, 91, 115, 142, 155, 181, 198, 210, 279, 298, 305, 310, 332, 353, 395, 404, 412, 432, 499, 514, 521, 588, 645, 678, 688, 719, 726, 764, 790, 808, 855, 918, 940, 955, 969, 980, 1022, 1064, 1072, 1076, 1116, 1128, 1143, 1163, 1196, 1206, 1242, 1275, 1299, 1313, 1340, 1355, 1377, 1412, 1415, 1446, 1468, 1471, 1489, 1494, 1518, 1525, 1537, 1618, 1653, 1699, 3012, 3096, 3106, 3151, 3152, 3154, 3171, 3254, 3269, 3539, 3659, 3687, 3859
Zero-point energy: 145.1 kcal/mol
Entropy at 298.15 K (vibrations below 60 cm^-1 counted as 60): 524.1 J/(mol K)
Rotational constants (GHz): 1.061, 0.253, 0.223

29
CN(/C=N/O)[C@H]1C[C@H]1/N=N/c1n[nH]cc1N
H 1.537 -0.964 -0.722
N -3.198 -0.581 -3.524
C -0.369 -0.781 2.562
H -0.944 2.273 -1.924
N 3.187 1.558 1.543
N -1.002 -0.805 0.168
H -3.750 -0.859 -4.313
H 4.321 2.901 2.178
C 2.144 0.922 1.922
C 2.211 -0.362 -0.117
H 2.477 0.544 -0.654
C -0.470 -1.541 1.263
C 0.871 -1.078 1.786
H -0.746 1.186 -0.652
H 3.131 -0.923 0.076
C -2.003 0.555 -2.078
H 1.509 -1.874 2.161
H -0.690 -2.601 1.273
N -1.365 1.555 -1.358
C -2.694 0.659 -3.266
H -0.727 0.237 2.523
C -2.165 -0.811 -1.711
H -2.871 1.494 -3.920
N 1.528 -0.004 1.113
O 3.516 2.520 2.532
H 1.676 1.109 2.883
H -0.551 -1.320 3.478
N -2.896 -1.486 -2.604
N -1.668 -1.523 -0.619

CN(/C=N/O)[C@H]1CC[C@H]2CCCCC[C@@H]2[C@H]1N, C13H25N3O:

Vibrational wavenumbers, cm⁻¹: 45, 60, 77, 115, 131, 154, 180, 190, 200, 214, 242, 253, 276, 285, 295, 300, 320, 328, 362, 395, 400, 424, 455, 477, 500, 516, 523, 585, 636, 706, 772, 803, 825, 836, 859, 869, 875, 916, 946, 952, 967, 969, 974, 996, 1005, 1047, 1052, 1068, 1084, 1096, 1112, 1127, 1144, 1146, 1151, 1156, 1182, 1196, 1235, 1244, 1255, 1265, 1272, 1283, 1295, 1303, 1313, 1319, 1336, 1343, 1350, 1362, 1368, 1378, 1381, 1387, 1394, 1398, 1403, 1408, 1423, 1433, 1451, 1479, 1488, 1490, 1492, 1494, 1497, 1501, 1509, 1515, 1527, 1661, 1690, 2948, 2992, 2996, 3004, 3011, 3013, 3015, 3022, 3023, 3028, 3035, 3050, 3053, 3059, 3062, 3069, 3070, 3072, 3090, 3103, 3142, 3184, 3497, 3583, 3860
Zero-point energy: 239.7 kcal/mol
Entropy at 298.15 K (vibrations below 60 cm^-1 counted as 60): 543.3 J/(mol K)
Rotational constants (GHz): 1.018, 0.235, 0.221

42
CN(/C=N/O)[C@H]1CC[C@H]2CCCCC[C@@H]2[C@H]1N
C 3.254 -1.486 -0.518
C 0.809 0.002 0.357
H 2.938 -0.892 -1.380
O -4.180 3.056 -2.107
H -4.720 0.711 0.914
H -3.519 -0.350 1.688
C 2.068 -2.243 0.084
H -1.861 -1.179 0.466
H 3.796 1.133 1.734
C 0.727 -1.501 0.081
C 3.213 0.640 0.952
H 0.125 -1.947 0.881
C 3.973 -0.603 0.501
C -0.011 -1.710 -1.251
H 0.709 -1.639 -2.070
H -0.754 0.193 -1.987
H 4.933 -0.285 0.089
C -1.138 -0.687 -1.469
H 4.203 -1.218 1.377
N -0.654 1.933 0.158
H -4.823 3.720 -1.852
H -1.934 -1.111 -2.081
N -4.066 2.288 -0.913
H 0.143 2.453 0.501
H 1.921 -3.184 -0.454
C -1.679 -0.269 -0.112
C -3.661 0.555 1.100
H -0.415 -2.724 -1.276
H 3.157 1.347 0.119
N -2.974 0.397 -0.165
H 2.332 -2.523 1.107
C -0.601 0.553 0.632
H 1.791 -0.358 2.252
H -1.484 2.412 0.487
C -3.208 1.356 -1.111
H 1.442 1.323 1.931
H -2.664 1.280 -2.044
H -3.298 1.415 1.674
C 1.793 0.399 1.461
H 3.973 -2.214 -0.899
H -0.795 0.469 1.711
H 1.140 0.489 -0.568